# Reaction energies, computed (gas phase, 298.15 K, ±1.8 to 4 kJ/mol)

reaction	type	heat of reaction (kJ/mol)	ΔG (kJ/mol)	log10 K
NC1CCCC(S)N1 + hydrogen bromide, Br ⇌ SC1CCCC(Br)N1 + ammonia, N	reverse of the exchange of bromine for amino	-28.2	-30.8	5.4
SC1CCC=CN1 + hydrogen bromide, Br ⇌ SC1CCCC(Br)N1	reverse of the loss of hydrogen bromide	-75.1	-29.6	5.2
CC(C)C1CCCC(S)N1 ⇌ SC1CCCC(C2CC2)N1 + hydrogen, [H][H]	reverse of the opening of the three-membered ring with hydrogen	149.5	115.8	-20.3
SC1(Cl)CCCC(C2CC2)N1 + hydrogen chloride, Cl ⇌ SC1CCCC(C2CC2)N1 + chlorine, ClCl	reverse of the chlorination of a saturated carbon	143.7	140.2	-24.6
SC1CC(Cl)CC(S)N1 + hydrogen chloride, Cl ⇌ SC1CCCC(S)N1 + chlorine, ClCl	reverse of the chlorination of a saturated carbon	123.3	121.7	-21.3
SC1CCC(Cl)C(S)N1 + hydrogen chloride, Cl ⇌ SC1CCCC(S)N1 + chlorine, ClCl	reverse of the chlorination of a saturated carbon	123.9	120.2	-21.1
O=[N+]([O-])c1cccc(C2CCCC(S)N2)c1 + water, O ⇌ SC1CCCC(c2ccccc2)N1 + nitric acid, O[N+](=O)[O-]	reverse of the nitration of the aromatic ring with nitric acid	128.4	122.2	-21.4
SC1CCCC(c2ccccc2Cl)N1 + hydrogen chloride, Cl ⇌ SC1CCCC(c2ccccc2)N1 + chlorine, ClCl	reverse of the chlorination of the aromatic ring	123.5	120.0	-21.0
O=[N+]([O-])c1ccccc1C1CCCC(C2CC2)N1 + water, O ⇌ c1ccc(C2CCCC(C3CC3)N2)cc1 + nitric acid, O[N+](=O)[O-]	reverse of the nitration of the aromatic ring with nitric acid	117.9	109.9	-19.3
Clc1ccc(C2CCCC(C3CC3)N2)cc1 + hydrogen chloride, Cl ⇌ c1ccc(C2CCCC(C3CC3)N2)cc1 + chlorine, ClCl	reverse of the chlorination of the aromatic ring	124.2	121.6	-21.3
O=[N+]([O-])c1ccc(CC2CCCCN2)cc1 + water, O ⇌ c1ccc(CC2CCCCN2)cc1 + nitric acid, O[N+](=O)[O-]	reverse of the nitration of the aromatic ring with nitric acid	129.7	124.0	-21.7
Clc1cccc(CC2CCCCN2)c1 + hydrogen chloride, Cl ⇌ c1ccc(CC2CCCCN2)cc1 + chlorine, ClCl	reverse of the chlorination of the aromatic ring	120.1	117.1	-20.5
ClC1CC(Br)=NN1 + hydrogen chloride, Cl ⇌ BrC1=NNCC1 + chlorine, ClCl	reverse of the chlorination of a saturated carbon	138.8	136.6	-23.9
BrC1CCNN1 ⇌ BrC1=NNCC1 + hydrogen, [H][H]	reverse of the hydrogenation of the C=N bond	79.8	43.2	-7.6
propyne, C#CC + CC1=NNCC1 ⇌ C#CCC1=NNCC1 + methane, C	reverse of the exchange of groups with methane	-2.9	1.7	-0.3
acetylene, C#C + CCC1=NNCC1 ⇌ C#CCC1=NNCC1 + methane, C	reverse of the exchange of groups with methane	-25.1	-25.6	4.5
BrCC(Br)CC1=NNCC1 ⇌ C=CCC1=NNCC1 + bromine, BrBr	reverse of the addition of bromine to the C=C bond	123.9	73.4	-12.9
CC(O)CC1=NNCC1 ⇌ C=CCC1=NNCC1 + water, O	reverse of the addition of water to the C=C bond	64.2	14.5	-2.5
CC#CC1=NNC(Cl)C1 + hydrogen chloride, Cl ⇌ CC#CC1=NNCC1 + chlorine, ClCl	reverse of the chlorination of a saturated carbon	142.1	139.9	-24.5
CC#CC1CCNN1 ⇌ CC#CC1=NNCC1 + hydrogen, [H][H]	reverse of the hydrogenation of the C=N bond	42.1	6.0	-1.1
ethane, CC + O=CCC1=NNCC1 ⇌ CC(=O)CC1=NNCC1 + methane, C	reverse of the exchange of groups with methane	-41.9	-40.0	7.0
COC(C)(O)CC1=NNCC1 ⇌ CC(=O)CC1=NNCC1 + methanol, CO	reverse of the addition of methanol to the carbonyl group	48.6	-10.2	1.8
ethane, CC + O=CNC1=NNCC1 ⇌ CC(=O)NC1=NNCC1 + methane, C	reverse of the exchange of groups with methane	-37.2	-36.6	6.4
CC(=O)NC1=NNC(Cl)C1 + hydrogen chloride, Cl ⇌ CC(=O)NC1=NNCC1 + chlorine, ClCl	reverse of the chlorination of a saturated carbon	144.0	141.5	-24.8